# Enthalpies of isomers (calculated, isolated molecules, 298.15 K)

## C6H11NO2 (±1.7 kJ/mol)

{"isomer": "CC/C=N/CC(=O)OC", "enthalpy_above_the_lowest_of_these_kj_per_mol": 0.0}
{"isomer": "COCC/N=C/C(C)=O", "enthalpy_above_the_lowest_of_these_kj_per_mol": 76.0}
{"isomer": "COC/C=N/CC(C)=O", "enthalpy_above_the_lowest_of_these_kj_per_mol": 85.6}
{"isomer": "COCC/N=C/[C@H]1CO1", "enthalpy_above_the_lowest_of_these_kj_per_mol": 195.9}
{"isomer": "COC/C=N/C[C@H]1CO1", "enthalpy_above_the_lowest_of_these_kj_per_mol": 203.0}

## C6H9NO2 (±1.7 kJ/mol)

{"isomer": "CC(=O)C/C=C\\C(N)=O", "enthalpy_above_the_lowest_of_these_kj_per_mol": 0.0}
{"isomer": "C=CO[C@H](C=C)C(N)=O", "enthalpy_above_the_lowest_of_these_kj_per_mol": 104.1}
{"isomer": "O=[N+]([O-])/C=C/C1CCC1", "enthalpy_above_the_lowest_of_these_kj_per_mol": 388.9}

## C9H7NO4S (±1 kJ/mol)

{"isomer": "O=C(O)[C@H]1C(=O)NC(=O)[C@@H]1c1cccs1", "enthalpy_above_the_lowest_of_these_kj_per_mol": 0.0}
{"isomer": "O=C(O)[C@H]1C(=O)NC(=O)[C@H]1c1cccs1", "enthalpy_above_the_lowest_of_these_kj_per_mol": 9.2}

## C10H8N2O4 (±3 kJ/mol)

{"isomer": "COC(=O)c1nc2ccc(C(=O)O)cc2[nH]1", "enthalpy_above_the_lowest_of_these_kj_per_mol": 0.0}
{"isomer": "CC(=O)Nc1cc2ccc([N+](=O)[O-])cc2o1", "enthalpy_above_the_lowest_of_these_kj_per_mol": 340.3}
{"isomer": "CC(=O)Nc1ccc2cc([N+](=O)[O-])oc2c1", "enthalpy_above_the_lowest_of_these_kj_per_mol": 376.2}

## C11H16FN5O4S (±1.3 kJ/mol)

{"isomer": "NC(=O)[C@H]1CC[C@H](S(=O)(=O)Nc2n[nH]nc2C=O)CC[C@@H]1F", "enthalpy_above_the_lowest_of_these_kj_per_mol": 0.0}
{"isomer": "NC(=O)[C@H]1CC[C@H](S(=O)(=O)Nc2n[nH]nc2C=O)CC[C@H]1F", "enthalpy_above_the_lowest_of_these_kj_per_mol": 0.4}
{"isomer": "NC(=O)[C@H]1CC[C@@H](S(=O)(=O)Nc2n[nH]nc2C=O)CC[C@H]1F", "enthalpy_above_the_lowest_of_these_kj_per_mol": 0.9}
{"isomer": "NC(=O)[C@H]1CC[C@@H](S(=O)(=O)Nc2n[nH]nc2C=O)CC[C@@H]1F", "enthalpy_above_the_lowest_of_these_kj_per_mol": 3.8}

## C8H16BClF2N6O5S (±1.4 kJ/mol)

{"isomer": "NC(=O)C(F)(F)[C@H]1CNN[C@@H]1S(=O)(=O)N(B(O)O)[C@H]1NCN[C@H]1Cl", "enthalpy_above_the_lowest_of_these_kj_per_mol": 0.0}
{"isomer": "NC(=O)C(F)(F)[C@H]1CNN[C@H]1S(=O)(=O)N(B(O)O)[C@H]1NCN[C@@H]1Cl", "enthalpy_above_the_lowest_of_these_kj_per_mol": 58.1}
{"isomer": "NC(=O)C(F)(F)[C@H]1CNN[C@H]1S(=O)(=O)N(B(O)O)[C@H]1NCN[C@H]1Cl", "enthalpy_above_the_lowest_of_these_kj_per_mol": 67.2}
{"isomer": "NC(=O)C(F)(F)[C@H]1CNN[C@H]1S(=O)(=O)N(B(O)O)[C@@H]1NCN[C@@H]1Cl", "enthalpy_above_the_lowest_of_these_kj_per_mol": 81.2}